Computed positions (Å), relaxed molecules. Atoms in no particular order

atom x y z
H1 -1.182 1.302 -0.446
H2 2.061 2.393 -1.249
C3 -1.155 -0.671 0.393
C4 -1.155 -1.453 1.671
H5 0.712 1.411 -1.859
H6 1.418 -0.456 -0.338
F7 2.552 0.782 -2.352
C8 1.709 1.377 -1.421
H9 -1.279 -0.660 -1.714
H10 -1.661 1.230 1.250
H11 -1.970 -1.124 2.319
H12 -0.228 -1.291 2.220
C13 -0.980 0.813 0.505
H14 -1.404 -2.317 -0.905
H15 -1.272 -2.517 1.480
C16 1.725 0.572 -0.145
H17 2.729 0.558 0.277
S18 0.665 1.299 1.117
C19 -1.282 -1.247 -0.805

Bonds of each atom but hydrogen, with their lengths:
C3: C4 1.498, C13 1.498, C19 1.335
C4: C3 1.498, H11 1.092, H12 1.089, H15 1.087
F7: C8 1.390
C8: H2 1.089, H5 1.089, F7 1.390, C16 1.509
C13: H1 1.088, C3 1.498, H10 1.092, S18 1.821
C16: H6 1.090, C8 1.509, H17 1.089, S18 1.801
S18: C13 1.821, C16 1.801
C19: C3 1.335, H9 1.082, H14 1.082

Double bond: C3=C19

SMILES: C=C(C)CSCCF

Atoms in the order of the SMILES: C19, C3, C4, C13, S18, C16, C8, F7


atom x y z
H1 -0.728 3.086 -1.121
C2 -1.430 -3.081 0.007
C3 2.092 -0.382 1.443
C4 0.365 0.754 0.227
H5 3.008 2.656 0.307
H6 0.338 -2.263 1.843
H7 -2.352 -2.604 0.346
H8 -1.581 -3.500 -0.984
H9 -0.623 -0.633 -2.263
C10 -1.570 2.620 -0.613
H11 -0.143 1.054 -2.576
C12 2.915 0.713 1.224
H13 -1.065 -1.197 1.608
C14 0.794 -0.372 0.949
H15 -1.170 -3.886 0.702
H16 -1.829 0.541 -2.821
P17 -1.352 0.807 -0.460
N18 1.161 1.809 0.009
C19 2.401 1.781 0.503
C20 -0.938 0.406 -2.206
H21 -1.674 3.060 0.377
H22 -2.491 2.802 -1.166
O23 -0.386 -2.136 -0.090
H24 3.929 0.741 1.597
C25 -0.122 -1.536 1.163
H26 2.450 -1.241 1.997

Bonds of each atom but hydrogen, with their lengths:
C2: H7 1.092, H8 1.086, H15 1.095, O23 1.412
C3: C12 1.387, C14 1.389, H26 1.083
C4: C14 1.405, P17 1.850, N18 1.339
C10: H1 1.088, P17 1.832, H21 1.088, H22 1.090
C12: C3 1.387, C19 1.387, H24 1.081
C14: C3 1.389, C4 1.405, C25 1.497
P17: C4 1.850, C10 1.832, C20 1.839
N18: C4 1.339, C19 1.335
C19: H5 1.083, C12 1.387, N18 1.335
C20: H9 1.087, H11 1.090, H16 1.091, P17 1.839
O23: C2 1.412, C25 1.414
C25: H6 1.097, H13 1.096, C14 1.497, O23 1.414

Aromatic bonds: C3:C12, C3:C14, C4:C14, C4:N18, C12:C19, N18:C19

SMILES: COCc1cccnc1P(C)C

Atoms in the order of the SMILES: C2, O23, C25, C14, C3, C12, C19, N18, C4, P17, C10, C20


atom x y z
O1 4.645 1.021 0.319
H2 -0.835 0.326 -3.075
H3 -1.409 2.163 2.054
H4 -1.658 -2.066 -3.653
C5 0.437 1.178 1.342
C6 -0.957 -0.794 0.607
H7 -3.200 -1.455 -3.069
O8 2.702 1.788 -0.267
C9 -1.567 -1.157 -1.708
C10 -2.278 -1.953 -2.765
H11 0.774 2.112 0.894
H12 3.610 -0.220 2.055
H13 -0.999 -1.115 1.642
C14 1.582 0.415 1.931
C15 -0.589 1.513 2.407
H16 1.333 -0.198 2.788
N17 3.433 1.119 0.454
H18 0.313 1.655 -1.348
C19 -0.876 0.008 -2.041
H20 -2.538 -2.944 -2.401
O21 -0.567 1.097 3.538
C22 2.860 0.372 1.559
C23 -1.596 -1.547 -0.372
C24 -0.232 0.765 -1.070
H25 -2.125 -2.448 -0.090
C26 -0.267 0.367 0.265

Bonds of each atom but hydrogen, with their lengths:
O1: N17 1.223
C5: H11 1.089, C14 1.497, C15 1.516, C26 1.521
C6: H13 1.084, C23 1.391, C26 1.393
O8: N17 1.225
C9: C10 1.502, C19 1.395, C23 1.392
C10: H4 1.089, H7 1.091, C9 1.502, H20 1.087
C14: C5 1.497, H16 1.083, C22 1.332
C15: H3 1.104, C5 1.516, O21 1.205
N17: O1 1.223, O8 1.225, C22 1.452
C19: H2 1.083, C9 1.395, C24 1.389
O21: C15 1.205
C22: H12 1.077, C14 1.332, N17 1.452
C23: C6 1.391, C9 1.392, H25 1.082
C24: H18 1.080, C19 1.389, C26 1.394
C26: C5 1.521, C6 1.393, C24 1.394

Double bonds: O1=N17, C14=C22, C15=O21
Aromatic bonds: C6:C23, C6:C26, C9:C19, C9:C23, C19:C24, C24:C26

C5 [C@@H]: H11, C15, C14 clockwise seen from C26
C14=C22 Z: C5 and N17 on the same side

SMILES: Cc1ccc([C@@H](C=O)/C=C\[N+](=O)[O-])cc1

Atoms in the order of the SMILES: C10, C9, C19, C24, C26, C5, C15, O21, C14, C22, N17, O1, O8, C6, C23


atom x y z
C1 -0.123 0.251 -1.223
H2 0.262 0.191 5.074
O3 1.689 -0.330 -2.619
H4 1.441 1.092 -4.804
H5 1.348 -0.628 0.243
C6 -0.307 -0.567 4.540
O7 -1.645 0.685 0.221
C8 -0.611 0.127 0.876
O9 -0.135 0.613 -3.538
H10 -1.704 0.313 2.581
H11 0.738 -0.517 -5.046
C12 0.584 0.141 -2.523
N13 -1.326 0.763 -1.135
C14 0.112 -0.544 3.093
N15 -0.818 -0.004 2.229
H16 -0.187 0.934 -5.524
H17 -0.051 -1.537 4.957
C18 0.516 0.520 -4.812
O19 1.185 -0.947 2.706
H20 -1.368 -0.377 4.681
C21 0.400 -0.178 0.026

Bonds of each atom but hydrogen, with their lengths:
C1: C12 1.484, N13 1.310, C21 1.420
O3: C12 1.205
C6: H2 1.088, C14 1.507, H17 1.086, H20 1.087
O7: C8 1.345, N13 1.395
C8: O7 1.345, N15 1.375, C21 1.356
O9: C12 1.330, C18 1.434
C12: C1 1.484, O3 1.205, O9 1.330
N13: C1 1.310, O7 1.395
C14: C6 1.507, N15 1.379, O19 1.210
N15: C8 1.375, H10 1.005, C14 1.379
C18: H4 1.088, O9 1.434, H11 1.086, H16 1.083
O19: C14 1.210
C21: C1 1.420, H5 1.072, C8 1.356

Double bonds: O3=C12, C14=O19
Aromatic bonds: C1:N13, C1:C21, O7:C8, O7:N13, C8:C21

SMILES: COC(=O)c1cc(NC(C)=O)on1

Atoms in the order of the SMILES: C18, O9, C12, O3, C1, C21, C8, N15, C14, C6, O19, O7, N13